**Calculated tautomeric equilibria (gas phase, 298.15 K, ±0.02 eV)**

| tautomer A | tautomer B | ΔH (A to B) (eV) | ΔG (A to B) (eV) | B at equilibrium (%) |
| --- | --- | --- | --- | --- |
| CC(=O)OC1CCN(C)C(=O)C1 | C=C(O)OC1CCN(C)C(=O)C1 | 1.160 | 1.183 | <1 |
| CC(=O)OC1CCN(C)C(=O)C1 | C=C(O)OC1C=C(O)N(C)CC1 | 2.146 | 2.187 | <1 |
| CC(=O)OC1CCN(C)C(=O)C1 | CC(=O)OC1C=C(O)N(C)CC1 | 0.916 | 0.934 | <1 |